Calculated enthalpies of homolysis (gas phase, 298.15 K, some bonds left out, ±0.03 eV)

**COC1CCCC(c2ccccc2)N1**

bond: radicals formed, enthalpy of homolysis (eV)
C-H: COC1CCCC(c2[c]cccc2)N1 + [H] (hydrogen atom), 4.904
C-H: COC1CCCC(c2cc[c]cc2)N1 + [H] (hydrogen atom), 4.890
C-H: COC1CCCC(c2c[c]ccc2)N1 + [H] (hydrogen atom), 4.871
C-H: COC1[CH]CCC(c2ccccc2)N1 + [H] (hydrogen atom), 4.397
C-H: COC1CC[CH]C(c2ccccc2)N1 + [H] (hydrogen atom), 4.369
C-H: COC1C[CH]CC(c2ccccc2)N1 + [H] (hydrogen atom), 4.311
C-C: COC1CCC[CH]N1 + [c]1ccccc1 (phenyl radical), 4.300
N-H: COC1CCCC(c2ccccc2)[N]1 + [H] (hydrogen atom), 4.182
C-H: [CH2]OC1CCCC(c2ccccc2)N1 + [H] (hydrogen atom), 4.156
C-H: CO[C]1CCCC(c2ccccc2)N1 + [H] (hydrogen atom), 4.081
C-O: C[O] (methoxy radical) + [CH]1CCCC(c2ccccc2)N1, 3.679
C-O: [CH3] (methyl radical) + [O]C1CCCC(c2ccccc2)N1, 3.652
C-H: COC1CCC[C](c2ccccc2)N1 + [H] (hydrogen atom), 3.594

**O=C(O)C1CN(C2CC2)CCO1**

O-H: [O]C(=O)C1CN(C2CC2)CCO1 + [H] (hydrogen atom), 4.800
C-H: O=C(O)C1CN(C2[CH]C2)CCO1 + [H] (hydrogen atom), 4.754
C-O: O=[C]C1CN(C2CC2)CCO1 + [OH] (hydroxyl radical), 4.734
C-H: O=C(O)C1CN([C]2CC2)CCO1 + [H] (hydrogen atom), 4.358
C-H: O=C(O)C1CN(C2CC2)C[CH]O1 + [H] (hydrogen atom), 4.267
C-H: O=C(O)C1CN(C2CC2)[CH]CO1 + [H] (hydrogen atom), 4.154
C-H: O=C(O)C1[CH]N(C2CC2)CCO1 + [H] (hydrogen atom), 4.059
C-N: O=C(O)C1C[N]CCO1 + [CH]1CC1, 4.034
C-C: O=[C]O + [CH]1CN(C2CC2)CCO1, 3.876

**CC(=O)c1cccc(CS(C)(=O)=O)c1**

C-H: CC(=O)c1c[c]cc(CS(C)(=O)=O)c1 + [H] (hydrogen atom), 4.902
C-H: CC(=O)c1cc[c]c(CS(C)(=O)=O)c1 + [H] (hydrogen atom), 4.899
C-H: CC(=O)c1[c]c(CS(C)(=O)=O)ccc1 + [H] (hydrogen atom), 4.883
C-H: CC(=O)c1[c]ccc(CS(C)(=O)=O)c1 + [H] (hydrogen atom), 4.868
C-C: CC(=O)c1c[c]ccc1 + [CH2]S(C)(=O)=O, 4.640
C-H: [CH2]S(=O)(=O)Cc1cccc(C(C)=O)c1 + [H] (hydrogen atom), 4.542
C-C: C[C]=O (acetyl radical) + CS(=O)(=O)Cc1c[c]ccc1, 4.259
C-H: [CH2]C(=O)c1cccc(CS(C)(=O)=O)c1 + [H] (hydrogen atom), 4.190
C-H: CC(=O)c1cccc([CH]S(C)(=O)=O)c1 + [H] (hydrogen atom), 4.020
C-C: [CH3] (methyl radical) + CS(=O)(=O)Cc1cccc([C]=O)c1, 3.712
C-S: CC(=O)c1cccc(C[S](=O)=O)c1 + [CH3] (methyl radical), 3.155
C-S: [CH2]c1cccc(C(C)=O)c1 + C[S](=O)=O, 2.650